## Conformers (computed, gas phase, atoms numbered as in the SMILES, hydrogens last, from a machine-learned potential, ±0.1 kcal/mol)

### Cc1ccc([C@H](C)[C@H]2SCC[C@]3(/C=N/O)C[C@@H](Br)SC[C@H]3S2)cc1

| conformer | shape | energy above the lowest (kcal/mol) |
| --- | --- | --- |
| 1 | C4-C5-C6-C7 -118°; C5-C6-C8-S9 174°; C11-C12-C13-N14 -38°; C13-N14-O15-H40 180°; C11 on C12 equatorial; C13 on C12 axial; Br18 on C17 axial; S22 on C21 equatorial | 0.00 |
| 2 | C4-C5-C6-C7 -148°; C5-C6-C8-S9 -80°; C11-C12-C13-N14 -36°; C13-N14-O15-H40 179°; C11 on C12 equatorial; C13 on C12 axial; Br18 on C17 axial; S22 on C21 equatorial | 0.31 |
| 3 | C4-C5-C6-C7 -156°; C5-C6-C8-S9 57°; C11-C12-C13-N14 121°; C13-N14-O15-H40 -180°; C11 on C12 equatorial; C13 on C12 axial; Br18 on C17 axial; S22 on C21 equatorial | 0.36 |
| 4 | C4-C5-C6-C7 -138°; C5-C6-C8-S9 -58°; C11-C12-C13-N14 -16°; C13-N14-O15-H40 -178° | 1.00 |
| 5 | C4-C5-C6-C7 -121°; C5-C6-C8-S9 175°; C11-C12-C13-N14 -14°; C13-N14-O15-H40 178° | 1.78 |

### Cc1ccc([C@H](C)[C@H]2SCC[C@@]3(/C=N\O)C[C@H](Br)SC[C@H]3S2)cc1

| conformer | shape | energy above the lowest (kcal/mol) |
| --- | --- | --- |
| 1 | C4-C5-C6-C7 31°; C5-C6-C8-S9 -73°; C11-C12-C13-N14 54°; C13-N14-O15-H40 179°; C11 on C12 axial; C13 on C12 equatorial; Br18 on C17 equatorial; S22 on C21 equatorial | 0.00 |
| 2 | C4-C5-C6-C7 -150°; C5-C6-C8-S9 -73°; C11-C12-C13-N14 179°; C13-N14-O15-H40 179°; C11 on C12 axial; C13 on C12 equatorial; Br18 on C17 equatorial; S22 on C21 equatorial | 0.25 |
| 3 | C4-C5-C6-C7 32°; C5-C6-C8-S9 65°; C11-C12-C13-N14 -73°; C13-N14-O15-H40 179°; C11 on C12 equatorial; C13 on C12 axial; Br18 on C17 axial; S22 on C21 axial | 0.90 |
| 4 | C4-C5-C6-C7 -116°; C5-C6-C8-S9 -176°; C11-C12-C13-N14 47°; C13-N14-O15-H40 179°; C11 on C12 axial; C13 on C12 equatorial; Br18 on C17 equatorial; S22 on C21 equatorial | 1.19 |

### N#Cc1ccc(C(=O)CCC=O)cc1

| conformer | shape | energy above the lowest (kcal/mol) |
| --- | --- | --- |
| 1 | C5-C6-C7-O8 -175°; C6-C7-C9-C10 172°; C7-C9-C10-C11 -70°; C9-C10-C11-O12 -8° | 0.00 |
| 2 | C5-C6-C7-O8 0°; C6-C7-C9-C10 -180°; C7-C9-C10-C11 180°; C9-C10-C11-O12 0° | 0.46 |
| 3 | C5-C6-C7-O8 26°; C6-C7-C9-C10 -141°; C7-C9-C10-C11 68°; C9-C10-C11-O12 1° | 0.65 |